# Computed reaction enthalpies from bond strengths (isolated molecules, 298.15 K, bond dissociation enthalpies in kcal/mol, ±0.5 kcal/mol)

CCCC(N)CC(C)(C)C + [H][H] → CC(C)(C)C + CCCCN; broken C-C in CCCC(N)CC(C)(C)C 80.6, H-H in [H][H] 104.1; formed C-H in CC(C)(C)C 102.5, C-H in CCCCN 92.0; ΔH 184.7 - 194.5 = -9.8 kcal/mol